## Heats of reaction, calculated (gas phase, 298.15 K, ±0.7 kcal/mol)

reaction: type | reaction enthalpy (kcal/mol) | Gibbs energy of reaction (kcal/mol)
- NCN(B(O)O)C(=O)O + CN → CNC(=O)N(CN)B(O)O + O: condensation of the acid with methylamine | -8.4 | -7.7
- NCNC(=O)O + O → NCN + O=C(O)O: hydrolysis of the C(=O)-N bond | 9.6 | 9.5
- Nc1ccc(N(CO)C(=O)O)cc1 + O[N+](=O)[O-] → Nc1ccc(N(CO)C(=O)O)cc1[N+](=O)[O-] + O: nitration of the aromatic ring with nitric acid | -31.4 | -29.5
- Nc1ccc(N(O)C(=O)O)cc1 + ClCl → Nc1ccc(N(O)C(=O)O)c(Cl)c1 + Cl: chlorination of the aromatic ring | -28.7 | -28.4
- O=C(O)CNC(=O)O + CN → CNC(=O)CNC(=O)O + O: condensation of the acid with methylamine | -7.9 | -6.8
- O=C(O)N(Br)c1ccc(C(F)(F)F)cc1 + O[N+](=O)[O-] → O=C(O)N(Br)c1ccc(C(F)(F)F)c([N+](=O)[O-])c1 + O: nitration of the aromatic ring with nitric acid | -21.2 | -19.2
- O=C(O)N(C(=O)O)C(F)(F)F + CN → CNC(=O)N(C(=O)O)C(F)(F)F + O: condensation of the acid with methylamine | -11.0 | -10.5
- O=C(O)N(CCO)c1ccc(F)cc1 + ClCl → O=C(O)N(CCO)c1ccc(F)cc1Cl + Cl: chlorination of the aromatic ring | -28.2 | -27.6
- O=C(O)N(CF)B(O)O + CN → CNC(=O)N(CF)B(O)O + O: condensation of the acid with methylamine | -8.1 | -6.9
- O=C(O)N(CF)c1ccncc1 + O[N+](=O)[O-] → O=C(O)N(CF)c1ccncc1[N+](=O)[O-] + O: nitration of the aromatic ring with nitric acid | -24.4 | -22.6
- O=C(O)N(CO)[N+](=O)[O-] + ClCl → O=C(O)N(C(O)Cl)[N+](=O)[O-] + Cl: chlorination of a saturated carbon | -27.4 | -26.5